# Computed proton affinities of O=C(B(O)O)C1CO1 (gas phase, 298.15 K, machine-learned potential, ±0.02 eV)

ion formed: atom, proton affinity (eV)
- OB(O)C(=[OH+])C1CO1: O, 8.558
- O=C(B(O)O)C1C[OH+]1: O, 8.403
- O=C(B(O)[OH2+])C1CO1: O, 7.878